**Enthalpies of homolysis of OCc1cccs1 (2-hydroxymethylthiophene), computed (isolated molecules, 298.15 K, from a machine-learned potential, ±1.8 kJ/mol)**

| bond | radicals formed | enthalpy of homolysis (kJ/mol) |
| --- | --- | --- |
| C-H | OCc1cc[c]s1 + [H] (hydrogen atom) | 491 |
| C-H | OCc1c[c]cs1 + [H] (hydrogen atom) | 483 |
| C-H | OCc1[c]ccs1 + [H] (hydrogen atom) | 483 |
| O-H | [O]Cc1cccs1 + [H] (hydrogen atom) | 445 |
| C-C | [CH2]O + [c]1cccs1 | 436 |
| C-H | O[CH]c1cccs1 + [H] (hydrogen atom) | 346 |
| C-O | [OH] (hydroxyl radical) + [CH2]c1cccs1 | 330 |